Conformers of C=CC[C@H]1C[N@@]1CC#N, computed (isolated molecules, atoms numbered as in the SMILES, hydrogens last, from a machine-learned potential, ±0.4 kJ/mol)

conformer	shape	ΔE (kJ/mol)
1	C1-C2-C3-C4 117°; C2-C3-C4-C5 89°; C5-N6-C7-C8 148°	0.00
2	C1-C2-C3-C4 125°; C2-C3-C4-C5 -147°; C5-N6-C7-C8 -86°	0.63
3	C1-C2-C3-C4 -117°; C2-C3-C4-C5 -160°; C5-N6-C7-C8 156°	0.87
4	C1-C2-C3-C4 -118°; C2-C3-C4-C5 92°; C5-N6-C7-C8 148°	0.89
5	C1-C2-C3-C4 3°; C2-C3-C4-C5 -151°; C5-N6-C7-C8 172°	1.31